# Bonds broken and formed, calculated (isolated molecules, 298.15 K, bond dissociation enthalpies in kJ/mol, from a machine-learned potential, ±2 kJ/mol)

COC(=O)c1csc(OC)n1 + methane (C) -> COC(=O)c1csc(C)n1 + methanol (CO)
Broken: C-O in COC(=O)c1csc(OC)n1 439, C-H in methane (C) 438
Formed: C-C in COC(=O)c1csc(C)n1 439, O-H in methanol (CO) 438
ΔH = 877 - 877 = 0 kJ/mol